Proton affinities (calculated, isolated molecules, 298.15 K, machine-learned potential, ±0.02 eV)

FCC#CCS:

ion formed: atom; proton affinity (eV)
FCC#CC[SH2+]: S; 7.971

N#CCC#CCC#N:

N#CCC#CCC#[NH+]: N; 7.875

N#CCC#CCC(=O)O:

N#CCC#CCC(O)=[OH+]: O; 8.301
[NH+]#CCC#CCC(=O)O: N; 8.233
N#CCC#CCC(=O)[OH2+]: O; 7.586

N#CCC#CCCN:

N#CCC#CCC[NH3+]: N; 9.581
[NH+]#CCC#CCCN: N; 8.263

N#CCC#CCCO:

N#CCC#CCC[OH2+]: O; 8.355
[NH+]#CCC#CCCO: N; 8.154

N#CCC#CCCl:

[NH+]#CCC#CCCl: N; 7.985